## Elephant cut from germanium, Ge93H74, heated, 1.5 ps at each temperature, calculated

| temperature (K) | bonds left from before heating | pieces | outcome |
| --- | --- | --- | --- |
| 300 | 100% | 1 | holds its shape |
| 700 | 100% | 1 | holds its shape |
| 1100 | 100% | 1 | holds its shape |
| 1600 | 100% | 1 | holds its shape |
| 2200 | 93% | 1 | holds its shape |


## Gate cut from germanium, Ge39H58, heated, 1.5 ps at each temperature

| temperature (K) | bonds left from before heating | pieces | outcome |
| --- | --- | --- | --- |
| 300 | 100% | 1 | holds its shape |
| 700 | 100% | 1 | holds its shape |
| 1100 | 100% | 1 | holds its shape |
| 1600 | 100% | 1 | holds its shape |
| 2200 | 94% | 1 | holds its shape |


## Snowman cut from diamond, C48H48, heated, 1.5 ps at each temperature

temperature (K)  bonds left from before heating  pieces  outcome
300              100%                            1       holds its shape
700              100%                            1       holds its shape
1100             100%                            1       holds its shape
1600             100%                            1       holds its shape
2200             100%                            1       holds its shape